**Calculated bond strengths (gas phase, 298.15 K, from a machine-learned potential, ±0.5 kcal/mol)**

CCC(=O)N(C)CC(C)(C)C

bond: radicals formed, bond dissociation enthalpy (kcal/mol)
- C-H: [CH2]C(C)(C)CN(C)C(=O)CC + [H], 101.8
- C-H: [CH2]CC(=O)N(C)CC(C)(C)C + [H], 101.7
- C-H: CCC(=O)N(C)[CH]C(C)(C)C + [H], 96.4
- C-H: C[CH]C(=O)N(C)CC(C)(C)C + [H], 94.0
- C-H: [CH2]N(CC(C)(C)C)C(=O)CC + [H], 91.4
- C-N: CCC(=O)[N]C + [CH2]C(C)(C)C, 89.8
- C-N: CC[C]=O + C[N]CC(C)(C)C, 89.0
- C-N: CCC(=O)[N]CC(C)(C)C + [CH3], 86.9
- C-C: CCC(=O)N(C)C[C](C)C + [CH3], 86.7
- C-C: [CH3] + [CH2]C(=O)N(C)CC(C)(C)C, 86.6
- C-C: [CH2]C + CN([C]=O)CC(C)(C)C, 84.9
- C-C: [CH2]N(C)C(=O)CC + C[C](C)C, 78.4

CC(C)(C)CCC[N+](=O)[O-]

- C-H: [CH2]C(C)(C)CCC[N+](=O)[O-] + [H], 102.6
- C-H: CC(C)(C)[CH]CC[N+](=O)[O-] + [H], 99.2
- C-H: CC(C)(C)C[CH]C[N+](=O)[O-] + [H], 98.6
- C-H: CC(C)(C)CC[CH][N+](=O)[O-] + [H], 96.3
- C-C: [CH2]C(C)(C)C + [CH2]C[N+](=O)[O-], 90.9
- C-C: [CH2]CC(C)(C)C + [CH2][N+](=O)[O-], 90.6
- C-C: [CH3] + C[C](C)CCC[N+](=O)[O-], 87.1
- C-C: C[C](C)C + [CH2]CC[N+](=O)[O-], 86.6
- C-N: [CH2]CCC(C)(C)C + O=[N+][O-], 62.8

COc1ccc(CON=O)cc1

- C-H: COc1c[c]c(CON=O)cc1 + [H], 112.9
- C-H: COc1[c]cc(CON=O)cc1 + [H], 112.7
- C-O: C[O] + O=NOCc1cc[c]cc1, 102.3
- C-C: COc1cc[c]cc1 + [CH2]ON=O, 101.1
- C-H: [CH2]Oc1ccc(CON=O)cc1 + [H], 97.8
- C-H: COc1ccc([CH]ON=O)cc1 + [H], 85.1
- C-O: [CH3] + [O]c1ccc(CON=O)cc1, 65.6
- C-O: [CH2]c1ccc(OC)cc1 + [O]N=O, 46.8
- N-O: COc1ccc(C[O])cc1 + [N]=O, 41.5